**Isomers of C7H8N2O3S, computed (gas phase, 298.15 K, ±0.2 kcal/mol)**

isomer                      relative enthalpy (kcal/mol)
CS(=O)(=O)c1ccc(/C=N/O)nc1  0.0
CS(=O)(=O)c1ccc(/C=N\O)nc1  2.2